# Calculated conformers (gas phase, atoms numbered as in the SMILES, hydrogens last, ±0.004 eV)

## C#CCC(=S)OCO

conformer: shape, ΔE (eV)
1: C2-C3-C4-S5 -121°; C3-C4-O6-C7 -177°; C4-O6-C7-O8 -73°; O6-C7-O8-H14 77°, 0.000
2: C2-C3-C4-S5 114°; C3-C4-O6-C7 -178°; C4-O6-C7-O8 -72°; O6-C7-O8-H14 77°, 0.017
3: C2-C3-C4-S5 -117°; C3-C4-O6-C7 -177°; C4-O6-C7-O8 -179°; O6-C7-O8-H14 -70°, 0.132
4: C2-C3-C4-S5 -120°; C3-C4-O6-C7 -179°; C4-O6-C7-O8 178°; O6-C7-O8-H14 72°, 0.150
5: C2-C3-C4-S5 -121°; C3-C4-O6-C7 179°; C4-O6-C7-O8 -83°; O6-C7-O8-H14 -70°, 0.167

## CC(=O)N[C@H](N)c1ccc([N+](=O)[O-])c(O)c1CN

1: C1-C2-N4-C5 -179°; C2-N4-C5-N6 -163°; N4-C5-N6-H24 78°; N4-C5-C7-C8 55°; C9-C10-N11-O12 -180°; hydrogen bond O15-H···O12 1.70 Å; hydrogen bond N18-H···O3 2.16 Å, 0.000
2: C1-C2-N4-C5 -171°; C2-N4-C5-N6 -66°; N4-C5-N6-H24 56°; N4-C5-C7-C8 38°; C9-C10-N11-O12 -179°; hydrogen bond N6-H···O3 2.27 Å; hydrogen bond O15-H···O12 1.70 Å, 0.068
3: C1-C2-N4-C5 178°; C2-N4-C5-N6 -160°; N4-C5-N6-H24 53°; N4-C5-C7-C8 47°; C9-C10-N11-O12 1°; hydrogen bond O15-H···O13 1.70 Å; hydrogen bond N18-H···O3 2.23 Å, 0.073
4: C1-C2-N4-C5 178°; C2-N4-C5-N6 -153°; N4-C5-N6-H24 77°; N4-C5-C7-C8 -123°; C9-C10-N11-O12 -1°; hydrogen bond O15-H···O13 1.70 Å, 0.076
5: C1-C2-N4-C5 -175°; C2-N4-C5-N6 -159°; N4-C5-N6-H24 -167°; N4-C5-C7-C8 68°; C9-C10-N11-O12 -1°; hydrogen bond O15-H···O13 1.70 Å, 0.097

## CN(CF)[C@H]1N(C)[C@H](CCO)N(CNN)C[C@]1(N)F

1: C1-N2-C3-F4 64°; C1-N2-C5-N6 -78°; N6-C8-C9-C10 48°; C8-C9-C10-O11 54°; C9-C10-O11-H34 -94°; N2 on C5 axial; C7 on N6 axial; C9 on C8 equatorial; C13 on N12 equatorial; N18 on C17 equatorial; F19 on C17 axial, 0.000
2: C1-N2-C3-F4 -64°; C1-N2-C5-N6 179°; N6-C8-C9-C10 -120°; C8-C9-C10-O11 -55°; C9-C10-O11-H34 52°; N2 on C5 equatorial; C7 on N6 axial; C9 on C8 axial; C13 on N12 axial; N18 on C17 axial; F19 on C17 equatorial; hydrogen bond O11-H···N12 1.91 Å, 0.079
3: C1-N2-C3-F4 79°; C1-N2-C5-N6 65°; N6-C8-C9-C10 61°; C8-C9-C10-O11 -67°; C9-C10-O11-H34 47°; N2 on C5 axial; C7 on N6 axial; C9 on C8 equatorial; C13 on N12 equatorial; N18 on C17 equatorial; F19 on C17 axial; hydrogen bond O11-H···N6 1.96 Å; hydrogen bond N18-H···N2 2.27 Å, 0.173
4: C1-N2-C3-F4 68°; C1-N2-C5-N6 150°; N6-C8-C9-C10 -55°; C8-C9-C10-O11 -65°; C9-C10-O11-H34 55°; N2 on C5 axial; C7 on N6 equatorial; C9 on C8 equatorial; C13 on N12 equatorial; N18 on C17 equatorial; F19 on C17 axial; hydrogen bond O11-H···N12 2.10 Å, 0.196
5: C1-N2-C3-F4 66°; C1-N2-C5-N6 121°; N6-C8-C9-C10 57°; C8-C9-C10-O11 168°; C9-C10-O11-H34 66°; N2 on C5 equatorial; C7 on N6 axial; C9 on C8 axial; C13 on N12 equatorial; N18 on C17 axial; F19 on C17 equatorial, 0.200